**Tautomers (calculated, gas phase, 298.15 K, machine-learned potential, ±3 kJ/mol)**

| tautomer A | tautomer B | ΔH (A to B) (kJ/mol) | ΔG (A to B) (kJ/mol) | B at equilibrium (%) |
| --- | --- | --- | --- | --- |
| OC(=NCCC1CCCO1)Nc1ccnnc1 | O=C(NCCC1CCCO1)Nc1ccnnc1 | -58 | -64 | >99 |
| O=C(N=c1cc[nH]nc1)NCCC1CCCO1 | O=C(NCCC1CCCO1)Nc1ccnnc1 | -30 | -30 | >99 |
| OC(=Nc1ccnnc1)NCCC1CCCO1 | O=C(NCCC1CCCO1)Nc1ccnnc1 | -61 | -65 | >99 |
| OC(=NCCC1CCCO1)N=c1cc[nH]nc1 | O=C(NCCC1CCCO1)Nc1ccnnc1 | -102 | -102 | >99 |
| O=NCSc1nc(C(O)=NCCCc2ccccc2)c(Br)o1 | O=C(NCCCc1ccccc1)c1nc(SC=NO)oc1Br | -141 | -140 | >99 |
| O=NCSc1nc(C(=O)NCCCc2ccccc2)c(Br)o1 | O=C(NCCCc1ccccc1)c1nc(SC=NO)oc1Br | -78 | -74 | >99 |
| ON=CSc1nc(C(O)=NCCCc2ccccc2)c(Br)o1 | O=C(NCCCc1ccccc1)c1nc(SC=NO)oc1Br | -71 | -68 | >99 |